## Computed proton affinities (isolated molecules, 298.15 K, from a machine-learned potential, ±0.5 kcal/mol)

### FC(F)(F)C(=S)Cc1cccs1

ion formed	atom	proton affinity (kcal/mol)
FC(F)(F)C(=[SH+])Cc1cccs1	S	189.9

### CNC1CC(O)SCN1

ion formed	atom	proton affinity (kcal/mol)
C[NH2+]C1CC(O)SCN1	N	229.7
CNC1CC(O)SC[NH2+]1	N	226.3
CNC1CC(O)[SH+]CN1	S	202.7

### N#CC1CC(CN)CO1

ion formed	atom	proton affinity (kcal/mol)
N#CC1CC(C[NH3+])CO1	N	217.4
[NH+]#CC1CC(CN)CO1	N	194.1

### O=C(Nc1ccnc2nn[nH]c12)C1NCCC2NCCC21F

ion formed	atom	proton affinity (kcal/mol)
O=C(Nc1cc[nH+]c2nn[nH]c12)C1NCCC2NCCC21F	N	229.5
O=C(Nc1ccnc2[nH+]n[nH]c12)C1NCCC2NCCC21F	N	227.9
O=C(Nc1ccnc2nn[nH]c12)C1NCCC2[NH2+]CCC21F	N	219.7
O=C(Nc1ccnc2nn[nH]c12)C1[NH2+]CCC2NCCC21F	N	214.0
O=C(Nc1ccnc2n[nH+][nH]c12)C1NCCC2NCCC21F	N	213.1
[OH+]=C(Nc1ccnc2nn[nH]c12)C1NCCC2NCCC21F	O	204.1

### NCCNC(=O)c1cccc(CN)c1

ion formed	atom	proton affinity (kcal/mol)
NCc1cccc(C(=O)NCC[NH3+])c1	N	235.1
NCCNC(=[OH+])c1cccc(CN)c1	O	227.6
NCCNC(=O)c1cccc(C[NH3+])c1	N	223.8